**Bonds broken and formed, computed (gas phase, 298.15 K, bond dissociation enthalpies in kJ/mol, ±2 kJ/mol)**

CSC1CCC(Cl)C1 + ammonia (N) → CSC1CCC(Cl)C1N + hydrogen ([H][H]); broken C-H in CSC1CCC(Cl)C1 399, N-H in ammonia (N) 449; formed C-N in CSC1CCC(Cl)C1N 348, H-H in hydrogen ([H][H]) 435; ΔH 848 - 783 = 65 kJ/mol

ClC1CCC(Cl)C1 + methane (C) → chloromethane (CCl) + chlorocyclopentane (ClC1CCCC1); broken Cl-C in ClC1CCC(Cl)C1 343, C-H in methane (C) 438; formed Cl-C in chloromethane (CCl) 350, C-H in chlorocyclopentane (ClC1CCCC1) 405; ΔH 781 - 755 = 26 kJ/mol